Calculated positions (Å), relaxed molecules. Atoms in the order of the SMILES, hydrogens last

**CC(=O)OCC(=O)NCC(=O)O**

atom  x (Å)   y (Å)   z (Å)
C1    2.977   -1.865  0.489
C2    2.843   -0.455  0.003
O3    3.744   0.284   -0.291
O4    1.542   -0.091  -0.071
C5    1.317   1.243   -0.531
C6    -0.166  1.536   -0.564
O7    -0.565  2.619   -0.954
N8    -0.984  0.554   -0.141
C9    -2.405  0.750   -0.139
C10   -3.072  -0.492  0.383
O11   -2.498  -1.487  0.736
O12   -4.405  -0.355  0.404
H13   2.514   -1.962  1.468
H14   4.027   -2.127  0.544
H15   2.459   -2.536  -0.191
H16   1.725   1.376   -1.532
H17   1.803   1.960   0.129
H18   -0.616  -0.330  0.168
H19   -2.692  1.597   0.485
H20   -2.784  0.962   -1.140
H21   -4.765  -1.183  0.746

**C=C[C@@H](N/C=C\B(O)O)[C@H]1CO1**

atom  x (Å)   y (Å)   z (Å)
C1    2.279   1.840   1.448
C2    1.880   0.731   0.829
C3    0.648   -0.043  1.215
N4    -0.328  -0.085  0.148
C5    -1.109  1.001   -0.113
C6    -1.790  1.250   -1.259
B7    -1.719  0.378   -2.518
O8    -2.390  0.650   -3.685
O9    -0.935  -0.752  -2.518
C10   1.024   -1.451  1.619
C11   0.118   -2.583  1.454
O12   1.206   -2.370  0.540
H13   3.162   2.378   1.132
H14   1.728   2.241   2.290
H15   2.434   0.341   -0.019
H16   0.188   0.443   2.080
H17   -0.106  -0.682  -0.636
H18   -1.185  1.687   0.725
H19   -2.403  2.143   -1.241
H20   -2.912  1.450   -3.633
H21   -0.957  -1.198  -3.367
H22   1.793   -1.509  2.382
H23   0.233   -3.447  2.095
H24   -0.862  -2.412  1.032